**Calculated bonds broken and formed (isolated molecules, 298.15 K, bond dissociation enthalpies in kJ/mol, ±2 kJ/mol)**

NC(=O)CCC=O + CCl (chloromethane) → CCC=O (propanal) + NC(=O)CCl: ΔH 4.1 kJ/mol
  broken: C-C in NC(=O)CCC=O 339.3, C-Cl in CCl (chloromethane) 349.7
  formed: C-C in CCC=O (propanal) 349.2, C-Cl in NC(=O)CCl 335.7

C#CCC(C[Si](C)(C)C)N=O + CCl (chloromethane) → C#CCC (ethylacetylene) + C[Si](C)(C)CC(Cl)N=O: ΔH -3.7 kJ/mol
  broken: C-C in C#CCC(C[Si](C)(C)C)N=O 189.9, C-Cl in CCl (chloromethane) 349.7
  formed: C-C in C#CCC (ethylacetylene) 330.1, C-Cl in C[Si](C)(C)CC(Cl)N=O 213.2

Clc1cccc(C=CCCc2ccccc2)c1 + BrBr (bromine) → Clc1cccc(C=CCBr)c1 + BrCc1ccccc1: ΔH -22.4 kJ/mol
  broken: C-C in Clc1cccc(C=CCCc2ccccc2)c1 246.6, Br-Br in BrBr (bromine) 192.5
  formed: C-Br in Clc1cccc(C=CCBr)c1 216.7, C-Br in BrCc1ccccc1 244.8

C#CCCCC[N+](=O)[O-] + F (hydrogen fluoride) → O=[N+]([O-])CF + C#CCCC: ΔH 72.8 kJ/mol
  broken: C-C in C#CCCCC[N+](=O)[O-] 382.8, F-H in F (hydrogen fluoride) 570.3
  formed: C-F in O=[N+]([O-])CF 455.2, C-H in C#CCCC 425.1